# Enthalpies of homolysis (computed, isolated molecules, 298.15 K, some bonds left out, ±0.5 kcal/mol)

## COCC(=O)NCBr

bond: radicals formed; enthalpy of homolysis (kcal/mol)
- N-H: COCC(=O)[N]CBr + hydrogen atom ([H]); 112.0
- C-N: COCC([NH])=O + [CH2]Br; 99.4
- C-N: COC[C]=O + [NH]CBr; 98.9
- C-H: [CH2]OCC(=O)NCBr + hydrogen atom ([H]); 97.4
- C-H: COCC(=O)N[CH]Br + hydrogen atom ([H]); 95.7
- C-H: CO[CH]C(=O)NCBr + hydrogen atom ([H]); 88.4
- C-C: [CH2]OC + O=[C]NCBr; 86.9
- C-O: methyl radical ([CH3]) + [O]CC(=O)NCBr; 84.3
- C-O: methoxy radical (C[O]) + [CH2]C(=O)NCBr; 82.7
- C-Br: [CH2]NC(=O)COC + bromine atom ([Br]); 64.1

## COC(=O)NC(=O)O

- N-H: COC(=O)[N]C(=O)O + hydrogen atom ([H]); 118.9
- O-H: COC(=O)NC([O])=O + hydrogen atom ([H]); 114.4
- C-O: COC(=O)N[C]=O + hydroxyl radical ([OH]); 112.6
- C-N: CO[C]=O + [NH]C(=O)O; 108.6
- C-N: COC([NH])=O + O=[C]O; 107.6
- C-O: methoxy radical (C[O]) + O=[C]NC(=O)O; 104.0
- C-H: [CH2]OC(=O)NC(=O)O + hydrogen atom ([H]); 100.7
- C-O: methyl radical ([CH3]) + [O]C(=O)NC(=O)O; 92.9

## CN1CCCC1C(=O)Oc1cnn[nH]1

- C-H: CN1CCCC1C(=O)Oc1[c]nn[nH]1 + hydrogen atom ([H]); 120.4
- N-H: CN1CCCC1C(=O)OC1=CN=N[N]1 + hydrogen atom ([H]); 100.5
- C-H: CN1CC[CH]C1C(=O)Oc1cnn[nH]1 + hydrogen atom ([H]); 98.2
- C-H: CN1C[CH]CC1C(=O)Oc1cnn[nH]1 + hydrogen atom ([H]); 98.1
- C-H: [CH2]N1CCCC1C(=O)Oc1cnn[nH]1 + hydrogen atom ([H]); 92.7
- C-H: CN1[CH]CCC1C(=O)Oc1cnn[nH]1 + hydrogen atom ([H]); 91.5
- C-C: CN1[CH]CCC1 + O=[C]Oc1cnn[nH]1; 87.4
- C-N: methyl radical ([CH3]) + O=C(Oc1cnn[nH]1)C1CCC[N]1; 79.6
- C-H: CN1CCC[C]1C(=O)Oc1cnn[nH]1 + hydrogen atom ([H]); 74.3
- C-O: CN1CCCC1[C]=O + [O]c1cnn[nH]1; 66.8

## C#Cc1nccc(Cc2ccccc2)n1

- C-H: [C]#Cc1nccc(Cc2ccccc2)n1 + hydrogen atom ([H]); 133.8
- C-C: [C]#C + [c]1nccc(Cc2ccccc2)n1; 133.1
- C-H: C#Cc1nc[c]c(Cc2ccccc2)n1 + hydrogen atom ([H]); 114.8
- C-H: C#Cc1nccc(Cc2cc[c]cc2)n1 + hydrogen atom ([H]); 113.0
- C-H: C#Cc1nccc(Cc2[c]cccc2)n1 + hydrogen atom ([H]); 112.8
- C-H: C#Cc1nccc(Cc2c[c]ccc2)n1 + hydrogen atom ([H]); 112.8
- C-H: C#Cc1n[c]cc(Cc2ccccc2)n1 + hydrogen atom ([H]); 106.8
- C-C: C#Cc1nccc([CH2])n1 + phenyl radical ([c]1ccccc1); 93.4
- C-C: C#Cc1n[c]ccn1 + benzyl radical ([CH2]c1ccccc1); 88.1
- C-H: C#Cc1nccc([CH]c2ccccc2)n1 + hydrogen atom ([H]); 82.2

## CC(=O)C1CN(C)CCO1

- C-H: CC(=O)C1CN(C)C[CH]O1 + hydrogen atom ([H]); 97.6
- C-H: CC(=O)C1CN(C)[CH]CO1 + hydrogen atom ([H]); 95.9
- C-H: [CH2]C(=O)C1CN(C)CCO1 + hydrogen atom ([H]); 95.5
- C-H: [CH2]N1CCOC(C(C)=O)C1 + hydrogen atom ([H]); 93.5
- C-H: CC(=O)C1[CH]N(C)CCO1 + hydrogen atom ([H]); 92.8
- C-C: methyl radical ([CH3]) + CN1CCOC([C]=O)C1; 85.7
- C-C: acetyl radical (C[C]=O) + CN1C[CH]OCC1; 81.2
- C-N: CC(=O)C1C[N]CCO1 + methyl radical ([CH3]); 80.9

## CC(=O)OC1CCCC1[N+](=O)[O-]

- C-O: acetyl radical (C[C]=O) + [O]C1CCCC1[N+](=O)[O-]; 100.4
- C-H: [CH2]C(=O)OC1CCCC1[N+](=O)[O-] + hydrogen atom ([H]); 99.0
- C-H: CC(=O)OC1[CH]CCC1[N+](=O)[O-] + hydrogen atom ([H]); 98.3
- C-H: CC(=O)OC1C[CH]CC1[N+](=O)[O-] + hydrogen atom ([H]); 97.4
- C-H: CC(=O)OC1CC[CH]C1[N+](=O)[O-] + hydrogen atom ([H]); 97.2
- C-H: CC(=O)O[C]1CCCC1[N+](=O)[O-] + hydrogen atom ([H]); 96.6
- C-C: methyl radical ([CH3]) + O=[C]OC1CCCC1[N+](=O)[O-]; 95.5
- C-H: CC(=O)OC1CCC[C]1[N+](=O)[O-] + hydrogen atom ([H]); 94.9
- C-O: CC([O])=O + O=[N+]([O-])C1[CH]CCC1; 86.7
- C-N: CC(=O)OC1[CH]CCC1 + O=[N+][O-]; 60.3

## Sc1ccc2cc(S)oc2c1

- C-H: Sc1ccc2[c]c(S)oc2c1 + hydrogen atom ([H]); 120.6
- C-H: Sc1[c]c2oc(S)cc2cc1 + hydrogen atom ([H]); 115.3
- C-H: Sc1c[c]c2cc(S)oc2c1 + hydrogen atom ([H]); 113.6
- C-H: Sc1[c]cc2cc(S)oc2c1 + hydrogen atom ([H]); 113.4
- C-S: Sc1ccc2c[c]oc2c1 + sulfanyl radical ([SH]); 94.9
- C-S: sulfanyl radical ([SH]) + Sc1cc2cc[c]cc2o1; 87.6
- S-H: [S]c1cc2ccc(S)cc2o1 + hydrogen atom ([H]); 72.4

## CCCCON=O

- C-H: [CH2]CCCON=O + hydrogen atom ([H]); 101.6
- C-H: CC[CH]CON=O + hydrogen atom ([H]); 99.7
- C-H: C[CH]CCON=O + hydrogen atom ([H]); 98.9
- C-C: ethyl radical ([CH2]C) + [CH2]CON=O; 89.9
- C-C: methyl radical ([CH3]) + [CH2]CCON=O; 89.8
- C-C: [CH2]CC + [CH2]ON=O; 88.0
- C-O: [CH2]CCC + [O]N=O; 60.4
- N-O: CCCC[O] + [N]=O; 41.7